Calculated reaction thermochemistry (isolated molecules, 298.15 K, machine-learned potential, ±0.7 kcal/mol)

reaction	type	ΔH (kcal/mol)	ΔG (kcal/mol)
COC(=O)c1coc(C(=O)O)n1 -> COC(=O)c1cocn1 + carbon dioxide, O=C=O	loss of carbon dioxide	-9.2	-20.0
COC(=O)c1coc(C(=O)O)n1 + methylamine, CN -> CNC(=O)c1nc(C(=O)OC)co1 + water, O	condensation of the acid with methylamine	-11.6	-11.3
COC(=O)c1coc(C(=O)O)n1 + methane, C -> COC(=O)c1coc(C)n1 + formic acid, O=CO	exchange of groups with methane	0.2	-2.4
COC(=O)c1coc(C(=O)O)n1 + water, O -> methanol, CO + O=C(O)c1coc(C(=O)O)n1	hydrolysis of the C(=O)-O bond	5.5	4.3